Computed isomers of C10H11NO2S (gas phase, 298.15 K, from a machine-learned potential, ±0.6 kcal/mol):

isomer	ΔH relative to the lowest isomer listed (kcal/mol)
C[S@](=O)/N=C/C=C/Oc1ccccc1	0.0
CSC/C=C/c1ccc([N+](=O)[O-])cc1	29.8
C[S@](=O)/C=C/C=N/Oc1ccccc1	31.5